Calculated bond lengths and angles (gas phase, atoms numbered as in the SMILES, hydrogens last):

**CC(C)(C)/C(Cc1ccc(F)cc1)=N\O**

| bond | length (Å) |
| --- | --- |
| C1-C2 | 1.531 |
| C2-C3 | 1.535 |
| C2-C4 | 1.535 |
| C2-C5 | 1.528 |
| C5-C6 | 1.510 |
| C6-C7 | 1.514 |
| C7:C8 | 1.395 |
| C8:C9 | 1.390 |
| C9:C10 | 1.383 |
| C10-F11 | 1.344 |
| C10:C12 | 1.382 |
| C12:C13 | 1.391 |
| C5=N14 | 1.283 |
| N14-O15 | 1.407 |
| C13:C7 | 1.393 |

| angle | value (degrees) |
| --- | --- |
| C1-C2-C3 | 107.3 |
| C1-C2-C4 | 108.0 |
| C1-C2-C5 | 111.2 |
| C3-C2-C4 | 110.4 |
| C3-C2-C5 | 110.5 |
| C4-C2-C5 | 109.5 |
| C2-C5-C6 | 121.4 |
| C2-C5-N14 | 126.9 |
| C6-C5-N14 | 111.7 |
| C5-C6-C7 | 112.7 |
| C6-C7-C8 | 120.4 |
| C6-C7-C13 | 121.0 |
| C8-C7-C13 | 118.6 |
| C7-C8-C9 | 121.1 |

**CC(C)(C)/C(Cc1cccs1)=N/O**

| bond | length (Å) |
| --- | --- |
| C1-C2 | 1.526 |
| C2-C3 | 1.534 |
| C2-C4 | 1.532 |
| C2-C5 | 1.518 |
| C5-C6 | 1.508 |
| C6-C7 | 1.504 |
| C7:C8 | 1.367 |
| C8:C9 | 1.423 |
| C9:C10 | 1.365 |
| C10:S11 | 1.712 |
| C5=N12 | 1.278 |
| N12-O13 | 1.411 |
| S11:C7 | 1.720 |

| angle | value (degrees) |
| --- | --- |
| C1-C2-C3 | 108.8 |
| C1-C2-C4 | 109.0 |
| C1-C2-C5 | 111.4 |
| C3-C2-C4 | 109.4 |
| C3-C2-C5 | 108.5 |
| C4-C2-C5 | 109.7 |
| C2-C5-C6 | 119.8 |
| C2-C5-N12 | 117.2 |
| C6-C5-N12 | 122.9 |
| C5-C6-C7 | 112.1 |
| C6-C7-C8 | 128.9 |
| C6-C7-S11 | 120.3 |
| C8-C7-S11 | 110.8 |
| C7-C8-C9 | 112.9 |